## Reaction enthalpies from bond strengths (calculated, gas phase, 298.15 K, bond dissociation enthalpies in kJ/mol, ±3 kJ/mol)

C=CC(OCC=CC(N)=O)c1ccc(OC)cc1 + CCl -> C=CC(OCC)c1ccc(OC)cc1 + NC(=O)C=CCl
Broken: C-C in C=CC(OCC=CC(N)=O)c1ccc(OC)cc1 413.8, C-Cl in CCl 349.7
Formed: C-C in C=CC(OCC)c1ccc(OC)cc1 367.2, C-Cl in NC(=O)C=CCl 396.0
ΔH = 763.5 - 763.2 = 0.3 kJ/mol

C=CC(OCC=CC1CCC1)C(=O)OC + OO -> COO + C=CC(OCC=CC1CCC1)C(=O)O
Broken: O-C in C=CC(OCC=CC1CCC1)C(=O)OC 416.4, O-O in OO 209.5
Formed: O-O in COO 184.3, C-O in C=CC(OCC=CC1CCC1)C(=O)O 449.9
ΔH = 625.9 - 634.2 = -8.3 kJ/mol